## Calculated reaction energies (gas phase, 298.15 K, from a machine-learned potential, ±0.6 kcal/mol)

reaction	ΔH (kcal/mol)	Gibbs energy of reaction (kcal/mol)	log10 K
NS(=O)(=O)CCO -> NS(=O)(=O)CC=O + hydrogen, [H][H]	22.1	12.3	-9.0
NS(=O)(=O)CCO -> C=CS(N)(=O)=O + water, O	13.6	2.1	-1.5
NS(=O)(=O)CCO + methane, C -> CCS(N)(=O)=O + methanol, CO	6.4	3.9	-2.9
NS(=O)(=O)CCO + chlorine, ClCl -> NS(=O)(=O)CC(O)Cl + hydrogen chloride, Cl	-32.0	-31.0	22.7
NS(=O)(=O)CCO + chlorine, ClCl -> NS(=O)(=O)C(Cl)CO + hydrogen chloride, Cl	-25.1	-24.4	17.9
NS(=O)(=O)CCO + methane, C -> ethanol, CCO + CS(N)(=O)=O	4.4	1.8	-1.3
NS(=O)(=O)CO + chlorine, ClCl -> NS(=O)(=O)C(O)Cl + hydrogen chloride, Cl	-27.9	-27.0	19.8
NS(=O)(=O)CO -> NS(=O)(=O)C=O + hydrogen, [H][H]	26.0	17.0	-12.4
NS(=O)(=O)CS + chlorine, ClCl -> NS(=O)(=O)C(S)Cl + hydrogen chloride, Cl	-23.6	-22.7	16.7
NS(=O)(=O)C[SiH3] + chlorine, ClCl -> NS(=O)(=O)C([SiH3])Cl + hydrogen chloride, Cl	-23.0	-22.3	16.4
C#CCNS(=O)(=O)CC + chlorine, ClCl -> C#CC(Cl)NS(=O)(=O)CC + hydrogen chloride, Cl	-27.7	-27.2	19.9
C#CCNS(=O)(=O)CC + methane, C -> C#CCNS(C)(=O)=O + ethane, CC	4.0	3.0	-2.2
C#CCNS(=O)(=O)CC + hydrogen, [H][H] -> C=CCNS(=O)(=O)CC	-42.0	-33.5	24.6
C#CCNS(=O)(=O)CC + methane, C -> acetylene, C#C + CCNS(=O)(=O)CC	4.4	4.0	-3.0
C#CCNS(=O)(=O)CC + chlorine, ClCl -> C#CCNS(=O)(=O)C(C)Cl + hydrogen chloride, Cl	-26.8	-26.0	19.0
C#CCNS(=O)(=O)CF + methane, C -> acetylene, C#C + CCNS(=O)(=O)CF	4.2	3.8	-2.8
C#CCNS(=O)(=O)CF + chlorine, ClCl -> C#CCNS(=O)(=O)C(F)Cl + hydrogen chloride, Cl	-26.0	-25.3	18.6
C#CCNS(=O)(=O)CF + methane, C -> propyne, C#CC + CNS(=O)(=O)CF	1.1	-0.6	0.4
C#CCNS(=O)(=O)CF + chlorine, ClCl -> C#CC(Cl)NS(=O)(=O)CF + hydrogen chloride, Cl	-26.9	-26.3	19.3
C#CCNS(=O)(=O)CF + hydrogen, [H][H] -> C=CCNS(=O)(=O)CF	-42.1	-33.3	24.4
C#CCNS(=O)(=O)CS + chlorine, ClCl -> C#CC(Cl)NS(=O)(=O)CS + hydrogen chloride, Cl	-26.3	-25.7	18.8
C#CCNS(=O)(=O)CS + hydrogen, [H][H] -> C=CCNS(=O)(=O)CS	-41.2	-32.5	23.8
C#CCNS(=O)(=O)CS + methane, C -> propyne, C#CC + CNS(=O)(=O)CS	1.6	-0.2	0.1
C#CCNS(=O)(=O)CS + chlorine, ClCl -> C#CCNS(=O)(=O)C(S)Cl + hydrogen chloride, Cl	-21.2	-20.9	15.3
C#CCNS(=O)(=O)CS + methane, C -> acetylene, C#C + CCNS(=O)(=O)CS	4.7	4.2	-3.1
C#CCNS(C)(=O)=O + chlorine, ClCl -> C#CC(Cl)NS(C)(=O)=O + hydrogen chloride, Cl	-27.6	-27.1	19.8
C#CCNS(C)(=O)=O + chlorine, ClCl -> C#CCNS(=O)(=O)CCl + hydrogen chloride, Cl	-23.9	-23.2	17.0
C#CCNS(C)(=O)=O + methane, C -> acetylene, C#C + CCNS(C)(=O)=O	4.1	4.0	-2.9
C#CCNS(C)(=O)=O + hydrogen, [H][H] -> C=CCNS(C)(=O)=O	-41.8	-33.4	24.5
C#CCNS(C)(=O)=O + methane, C -> propyne, C#CC + CNS(C)(=O)=O	1.2	-0.5	0.4
C#CCS(=O)(=O)NC + chlorine, ClCl -> C#CCS(=O)(=O)NCCl + hydrogen chloride, Cl	-30.3	-29.4	21.5
C#CCS(=O)(=O)NC + methane, C -> acetylene, C#C + CCS(=O)(=O)NC	3.9	3.7	-2.7
C#CCS(=O)(=O)NC + hydrogen, [H][H] -> C=CCS(=O)(=O)NC	-42.9	-34.0	25.0
C#CCS(=O)(=O)NC + methane, C -> propyne, C#CC + CNS(C)(=O)=O	-0.1	-1.5	1.1
C#CCS(=O)(=O)NC + chlorine, ClCl -> C#CC(Cl)S(=O)(=O)NC + hydrogen chloride, Cl	-22.0	-21.3	15.6
C#CCS(=O)(=O)NCC + methane, C -> propyne, C#CC + CCNS(C)(=O)=O	-0.2	-1.5	1.1
C#CCS(=O)(=O)NCC + chlorine, ClCl -> C#CCS(=O)(=O)NCCCl + hydrogen chloride, Cl	-28.7	-27.8	20.4
C#CCS(=O)(=O)NCC + hydrogen, [H][H] -> C=CCS(=O)(=O)NCC	-42.9	-34.0	24.9
C#CCS(=O)(=O)NCC + chlorine, ClCl -> C#CC(Cl)S(=O)(=O)NCC + hydrogen chloride, Cl	-21.9	-21.1	15.5
C#CCS(=O)(=O)NCC + methane, C -> acetylene, C#C + CCNS(=O)(=O)CC	3.7	3.8	-2.8
C#CCS(=O)(=O)NCO + hydrogen, [H][H] -> C=CCS(=O)(=O)NCO	-42.9	-34.2	25.1
C#CCS(=O)(=O)NCO -> C#CCS(=O)(=O)NC=O + hydrogen, [H][H]	11.2	2.3	-1.7
C#CCS(=O)(=O)NCO + chlorine, ClCl -> C#CCS(=O)(=O)NC(O)Cl + hydrogen chloride, Cl	-29.2	-28.8	21.1
C#CCS(=O)(=O)NCO + methane, C -> acetylene, C#C + CCS(=O)(=O)NCO	2.9	2.9	-2.1
C#CCS(=O)(=O)NCO + chlorine, ClCl -> C#CC(Cl)S(=O)(=O)NCO + hydrogen chloride, Cl	-21.5	-21.1	15.5
C#CCS(=O)(=O)NCO + methane, C -> propyne, C#CC + CS(=O)(=O)NCO	-0.9	-2.2	1.6
C#CCS(=O)(=O)NCS + hydrogen, [H][H] -> C=CCS(=O)(=O)NCS	-43.2	-34.3	25.1
C#CCS(=O)(=O)NCS + chlorine, ClCl -> C#CC(Cl)S(=O)(=O)NCS + hydrogen chloride, Cl	-21.8	-20.9	15.3
C#CCS(=O)(=O)NCS + methane, C -> propyne, C#CC + CS(=O)(=O)NCS	-0.6	-1.9	1.4
C#CCS(=O)(=O)NCS + methane, C -> acetylene, C#C + CCS(=O)(=O)NCS	3.3	3.5	-2.5
C#CCS(=O)(=O)NCS + chlorine, ClCl -> C#CCS(=O)(=O)NC(S)Cl + hydrogen chloride, Cl	-26.3	-25.7	18.8